## Tautomeric equilibria, calculated (isolated molecules, 298.15 K, machine-learned potential, ±3 kJ/mol)

tautomer A: tautomer B; ΔH (A to B) (kJ/mol); ΔG (A to B) (kJ/mol)
C=Cc1c[nH]c2cc(NC(C)=O)ccc12: C=Cc1c[nH]c2cc(N=C(C)O)ccc12; 45.4; 47.0
C=Cc1c[nH]c2cc(NC(C)=O)ccc12: C=Cc1c[nH]c2cc(NC(=C)O)ccc12; 105.0; 107.1
C=Cc1c[nH]c2cc(O)ccc12: C=CC1=CNC2=CC(=O)C=CC12; 121.6; 122.5
C=Cc1c[nH]c2cc(O)ccc12: C=CC1=CN=C2C=C(O)CC=C12; 116.2; 115.6
C=Cc1c[nH]c2cc(O)ccc12: C=CC1=CN=C2CC(O)=CC=C12; 126.2; 124.8
C=Cc1c[nH]c2cc(O)ccc12: C=Cc1c[nH]c2c1=CCC(=O)C=2; 84.6; 81.2
C=Cc1c[nH]c2cc(OC(C)=O)ccc12: C=Cc1c[nH]c2cc(OC(=C)O)ccc12; 100.8; 102.7
C=Cc1c[nH]c2cc(S)ccc12: C=CC1=CN=C2C=C(S)C=CC12; 149.8; 153.1
C=Cc1c[nH]c2cc(S)ccc12: C=CC1=CN=C2CC(S)=CC=C12; 132.1; 130.3
C=Cc1c[nH]c2cc(S)ccc12: C=CC1=CN=C2CC(=S)C=CC12; 154.6; 158.9
C=Cc1c[nH]c2cc(S)ccc12: C=Cc1c[nH]c2c1=CCC(=S)C=2; 112.0; 113.1
C=Cc1ccc2c(C(=O)OC)c[nH]c2c1: C=Cc1ccc2c(c1)N=CC2C(=O)OC; 67.1; 66.5
C=Cc1ccc2c(C(=O)OC)c[nH]c2c1: C=Cc1ccc2c(c1)N=CC2=C(O)OC; 124.9; 123.1
C=Cc1ccc2c(C(C)=O)c[nH]c2c1: C=Cc1ccc2c(c1)N=CC2C(C)=O; 62.1; 62.2
C=Cc1ccc2c(C(C)=O)c[nH]c2c1: C=Cc1ccc2c(C(=C)O)c[nH]c2c1; 57.6; 60.4
C=Cc1ccc2c(C(C)=O)c[nH]c2c1: C=Cc1ccc2c(c1)N=CC2C(=C)O; 110.2; 112.8
C=Cc1ccc2c(C(C)=O)c[nH]c2c1: C=Cc1ccc2c(c1)N=CC2=C(C)O; 65.0; 65.7
C=Cc1ccc2c(C(N)=O)c[nH]c2c1: C=Cc1ccc2c(c1)N=CC2C(N)=O; 51.3; 49.9
C=Cc1ccc2c(C(N)=O)c[nH]c2c1: C=Cc1ccc2c(c1)N=CC2=C(N)O; 92.4; 91.3
C=Cc1ccc2c(C(N)=O)c[nH]c2c1: C=Cc1ccc2c(C(=N)O)c[nH]c2c1; 45.5; 46.0
C=Cc1ccc2c(C(N)=O)c[nH]c2c1: C=Cc1ccc2c(c1)N=CC2C(=N)O; 101.8; 102.1
C=Cc1ccc2c(C=O)c[nH]c2c1: C=Cc1ccc2c(c1)N=CC2=CO; 66.4; 65.7
C=Cc1ccc2c(C=O)c[nH]c2c1: C=Cc1ccc2c(c1)N=CC2C=O; 70.4; 68.3